Bond strengths of CN(C)CC=CC(=O)CN, computed (gas phase, 298.15 K, machine-learned potential, ±0.5 kcal/mol)

| bond | radicals formed | bond dissociation enthalpy (kcal/mol) |
| --- | --- | --- |
| C-N | [CH3] + C[N]CC=CC(=O)CN | 78.5 |
| C-N | C[N]C + [CH2]C=CC(=O)CN | 62.2 |
| C-C | [CH2]N(C)C + [CH]=CC(=O)CN | 92.9 |
| C-C | [CH]=CCN(C)C + NC[C]=O | 96.3 |
| C-C | CN(C)CC=C[C]=O + [CH2]N | 76.8 |
| C-N | [CH2]C(=O)C=CCN(C)C + [NH2] | 80.5 |
| C-H | [CH2]N(C)CC=CC(=O)CN + [H] | 93.0 |
| C-H | CN(C)[CH]C=CC(=O)CN + [H] | 72.4 |
| C-H | CN(C)C[C]=CC(=O)CN + [H] | 108.6 |
| C-H | CN(C)CC=[C]C(=O)CN + [H] | 109.1 |
| C-H | CN(C)CC=CC(=O)[CH]N + [H] | 75.2 |
| N-H | CN(C)CC=CC(=O)C[NH] + [H] | 100.1 |